# Calculated acidities (isolated molecules, 298.15 K, ±0.5 kcal/mol)

## C#CCC(=O)CCC(=O)O

ion formed: atom; deprotonation enthalpy (kcal/mol)
C#C[CH-]C(=O)CCC(=O)O: C; 328.3
C#CCC(=O)CCC(=O)[O-]: O; 337.5
C#CCC(=O)[CH-]CC(=O)O: C; 338.1
C#CCC(=O)C[CH-]C(=O)O: C; 356.6
[C-]#CCC(=O)CCC(=O)O: C; 365.0

## O=[N+]([O-])Cc1ccccc1

O=[N+]([O-])[CH-]c1ccccc1: C; 341.9

## O=S(=O)(NCO)c1ccccc1

O=S(=O)([N-]CO)c1ccccc1: N; 338.2

## O=C(NC=Cc1ncccc1C=NO)C1CCCCCC1

O=C([N-]C=Cc1ncccc1C=NO)C1CCCCCC1: N; 345.7
O=C(NC=Cc1ncccc1C=N[O-])C1CCCCCC1: O; 351.0
O=C(NC=Cc1ncccc1C=NO)[C-]1CCCCCC1: C; 364.9